## Tautomers (calculated, isolated molecules, 298.15 K, ±2 kJ/mol)

tautomer A,tautomer B,ΔH (A to B) (kJ/mol),ΔG (A to B) (kJ/mol)
CC(=O)C1=CCCCC1C(C)=O,CC(=O)C1C=CCCC1C(C)=O,14,12
C=C(O)C1C=CCCC1C(C)=O,CC(=O)C1C=CCCC1C(C)=O,-50,-55
C=C(O)C1=CCCCC1C(=C)O,CC(=O)C1C=CCCC1C(C)=O,-90,-96
C=C(O)C1=C(C(C)=O)CCCC1,CC(=O)C1C=CCCC1C(C)=O,-48,-51
C=C(O)C1=CCCCC1C1CC1,CC(=O)C1C=CCCC1C1CC1,-43,-45
CC(O)=C1C=CCCC1C1CC1,CC(=O)C1C=CCCC1C1CC1,-23,-26
CC(=O)C1=CCCCC1C1CC1,CC(=O)C1C=CCCC1C1CC1,6,5
C=C(O)C1C=CCCC1C1CC1,CC(=O)C1C=CCCC1C1CC1,-49,-51
CC(O)=C1C=CCCC1C=O,CC(=O)C1C=CCCC1C=O,-20,-23
CC(=O)C1C=CCCC1=CO,CC(=O)C1C=CCCC1C=O,-23,-27
C=C(O)C1C=CCCC1=CO,CC(=O)C1C=CCCC1C=O,-75,-80
C=C(O)C1=CCCCC1C=O,CC(=O)C1C=CCCC1C=O,-40,-45
C=C(O)C1C=CCCC1CC#N,CC(=O)C1C=CCCC1CC#N,-48,-50
C=C(O)C1=CCCCC1CC#N,CC(=O)C1C=CCCC1CC#N,-44,-46
CC(=O)C1=CCCCC1CC#N,CC(=O)C1C=CCCC1CC#N,13,11
CC(O)=C1C=CCCC1CC#N,CC(=O)C1C=CCCC1CC#N,-26,-27